# Electron affinities of radicals (computed, isolated molecules, 298.15 K, ±0.5 kcal/mol)

| radical | anion | electron affinity (kcal/mol) |
| --- | --- | --- |
| C1CC2C[N]OC2C1 | C1CC2C[N-]OC2C1 | 10.2 |